Calculated electron affinities of radicals (gas phase, 298.15 K, machine-learned potential, ±0.5 kcal/mol)

radical	anion	electron affinity (kcal/mol)
N#CC1([NH])CCC1	N#CC1([NH-])CCC1	40.2
C=CC1[CH]C(=O)N(C(=O)OC)CC1	C=CC1[CH-]C(=O)N(C(=O)OC)CC1	47.4
[O]CCc1ccc(C2CCC2)o1	[O-]CCc1ccc(C2CCC2)o1	47.7